Effects of one substituent (computed, isolated molecules, 298.15 K, from a machine-learned potential, ±2 kJ/mol)

**Addition of hydrogen cyanide to the carbonyl group with C#N**

| substituent | molecule | product | reaction enthalpy (kJ/mol) |
| --- | --- | --- | --- |
| amino | COC(=O)CC(=O)CN | COC(=O)CC(O)(C#N)CN | -64 |
| vinyl | C=CCC(=O)CC(=O)OC | C=CCC(O)(C#N)CC(=O)OC | -60 |
| fluoro | COC(=O)CC(=O)CF | COC(=O)CC(O)(C#N)CF | -59 |
| phenyl | COC(=O)CC(=O)Cc1ccccc1 | COC(=O)CC(O)(C#N)Cc1ccccc1 | -58 |
| bromo | COC(=O)CC(=O)CBr | COC(=O)CC(O)(C#N)CBr | -56 |
| hydroxy | COC(=O)CC(=O)CO | COC(=O)CC(O)(C#N)CO | -56 |
| mercapto | COC(=O)CC(=O)CS | COC(=O)CC(O)(C#N)CS | -55 |
| methylthio | COC(=O)CC(=O)CSC | COC(=O)CC(O)(C#N)CSC | -55 |
| cyano | COC(=O)CC(=O)CC#N | COC(=O)CC(O)(C#N)CC#N | -54 |
| acetoxy | COC(=O)CC(=O)COC(C)=O | COC(=O)CC(O)(C#N)COC(C)=O | -51 |
| tert-butyl | COC(=O)CC(=O)CC(C)(C)C | COC(=O)CC(O)(C#N)CC(C)(C)C | -51 |
| methylsulfonyl | COC(=O)CC(=O)CS(C)(=O)=O | COC(=O)CC(O)(C#N)CS(C)(=O)=O | -48 |

**Bond dissociation enthalpy**

| substituent | molecule | product | bond dissociation enthalpy (kJ/mol) |
| --- | --- | --- | --- |
| dimethylamino | CN(C)c1ccc2nc(C#N)[nH]c2c1 | CN(C)c1[c]c2[nH]c(C#N)nc2cc1 + [H] | 473 |
| acetyl | CC(=O)c1ccc2nc(C#N)[nH]c2c1 | CC(=O)c1[c]c2[nH]c(C#N)nc2cc1 + [H] | 475 |
| acetoxy | CC(=O)Oc1ccc2nc(C#N)[nH]c2c1 | CC(=O)Oc1[c]c2[nH]c(C#N)nc2cc1 + [H] | 477 |
| methyl | Cc1ccc2nc(C#N)[nH]c2c1 | Cc1[c]c2[nH]c(C#N)nc2cc1 + [H] | 477 |
| phenyl | N#Cc1nc2ccc(-c3ccccc3)cc2[nH]1 | N#Cc1nc2ccc(-c3ccccc3)[c]c2[nH]1 + [H] | 477 |
| mercapto | N#Cc1nc2ccc(S)cc2[nH]1 | N#Cc1nc2ccc(S)[c]c2[nH]1 + [H] | 478 |
| methoxy | COc1ccc2nc(C#N)[nH]c2c1 | COc1[c]c2[nH]c(C#N)nc2cc1 + [H] | 478 |
| acetamido | CC(=O)Nc1ccc2nc(C#N)[nH]c2c1 | CC(=O)Nc1[c]c2[nH]c(C#N)nc2cc1 + [H] | 478 |
| bromo | N#Cc1nc2ccc(Br)cc2[nH]1 | N#Cc1nc2ccc(Br)[c]c2[nH]1 + [H] | 482 |
| ethynyl | C#Cc1ccc2nc(C#N)[nH]c2c1 | C#Cc1[c]c2[nH]c(C#N)nc2cc1 + [H] | 483 |
| fluoro | N#Cc1nc2ccc(F)cc2[nH]1 | N#Cc1nc2ccc(F)[c]c2[nH]1 + [H] | 488 |
| nitro | N#Cc1nc2ccc([N+](=O)[O-])cc2[nH]1 | N#Cc1nc2ccc([N+](=O)[O-])[c]c2[nH]1 + [H] | 489 |

**Deprotonation enthalpy**

| substituent | molecule | product | deprotonation enthalpy (kJ/mol) |
| --- | --- | --- | --- |
| cyano | CS(=O)(=O)C1CCN(C#N)C1 | CS(=O)(=O)[C-]1CCN(C#N)C1 | 1477 |
| acetyl | CC(=O)N1CCC(S(C)(=O)=O)C1 | CC(=O)N1CC[C-](S(C)(=O)=O)C1 | 1500 |
| phenyl | CS(=O)(=O)C1CCN(c2ccccc2)C1 | CS(=O)(=O)[C-]1CCN(c2ccccc2)C1 | 1509 |
| ethynyl | C#CN1CCC(S(C)(=O)=O)C1 | C#CN1CC[C-](S(C)(=O)=O)C1 | 1509 |
| fluoro | CS(=O)(=O)C1CCN(F)C1 | CS(=O)(=O)[C-]1CCN(F)C1 | 1517 |
| vinyl | C=CN1CCC(S(C)(=O)=O)C1 | C=CN1CC[C-](S(C)(=O)=O)C1 | 1518 |
| amino | CS(=O)(=O)C1CCN(N)C1 | CS(=O)(=O)[C-]1CCN(N)C1 | 1531 |
| aminomethyl | CS(=O)(=O)C1CCN(CN)C1 | CS(=O)(=O)[C-]1CCN(CN)C1 | 1532 |
| hydroxy | CS(=O)(=O)C1CCN(O)C1 | CS(=O)(=O)[C-]1CCN(O)C1 | 1533 |
| benzyl | CS(=O)(=O)C1CCN(Cc2ccccc2)C1 | CS(=O)(=O)[C-]1CCN(Cc2ccccc2)C1 | 1537 |
| cyclopropyl | CS(=O)(=O)C1CCN(C2CC2)C1 | CS(=O)(=O)[C-]1CCN(C2CC2)C1 | 1542 |
| isopropyl | CC(C)N1CCC(S(C)(=O)=O)C1 | CC(C)N1CC[C-](S(C)(=O)=O)C1 | 1542 |